Computed reaction enthalpies from bond strengths (gas phase, 298.15 K, bond dissociation enthalpies in kcal/mol, from a machine-learned potential, ±0.5 kcal/mol):

C#CC(C)(C)CCN + OO -> C#CC(C)(C)CCO + NO; broken C-N in C#CC(C)(C)CCN 84.8, O-O in OO 50.1; formed C-O in C#CC(C)(C)CCO 94.0, N-O in NO 63.6; ΔH 134.9 - 157.6 = -22.7 kcal/mol

C#CC(C)(C)CN(C)C + F -> CN(C)CF + C#CC(C)C; broken C-C in C#CC(C)(C)CN(C)C 66.5, F-H in F 136.3; formed C-F in CN(C)CF 111.1, C-H in C#CC(C)C 86.5; ΔH 202.8 - 197.6 = 5.2 kcal/mol

C#CCC(C)(C)Br + Br -> C#CCBr + CC(C)Br; broken C-C in C#CCC(C)(C)Br 77.1, Br-H in Br 87.2; formed C-Br in C#CCBr 56.5, C-H in CC(C)Br 97.2; ΔH 164.3 - 153.7 = 10.6 kcal/mol